# Calculated reaction energies (isolated molecules, 298.15 K, ±3 kJ/mol)

reaction	ΔH (kJ/mol)	ΔG (kJ/mol)
CCCOC(=O)NCCl + water (O) ⇌ CCCOC(=O)O + NCCl	18.7	13.3
CCCOC(=O)NCCl + chlorine (ClCl) ⇌ CC(Cl)COC(=O)NCCl + hydrogen chloride (Cl)	-125.7	-120.6
CCCOC(=O)NCCl + chlorine (ClCl) ⇌ CCCOC(=O)NC(Cl)Cl + hydrogen chloride (Cl)	-106.2	-104.0
CCCOC(=O)NCCl + water (O) ⇌ 1-propanol (CCCO) + O=C(O)NCCl	19.7	13.0
CCCOC(=O)NCCl + methane (C) ⇌ propane (CCC) + COC(=O)NCCl	23.3	15.4
CCCOC(=O)NCCl + methane (C) ⇌ ethane (CC) + CCOC(=O)NCCl	10.6	7.1
CCCOC(=O)NCCl + water (O) ⇌ CCCOC(=O)NCO + hydrogen chloride (Cl)	5.5	8.2
C=CC(CC)NC=Cc1ccco1 + methane (C) ⇌ C=CC(C)NC=Cc1ccco1 + ethane (CC)	18.4	13.9
C=CC(CC)NC=Cc1ccco1 + 1,3-butadiene (C=CC=C) ⇌ C=CC(CC)NC1CC=CCC1c1ccco1	-127.7	-62.4
C=CC(CC)NC=Cc1ccco1 + hydrogen chloride (Cl) ⇌ C=CC(CC)NC(Cl)Cc1ccco1	-43.8	3.2
C=CC(CC)NC=Cc1ccco1 + hydrogen ([H][H]) ⇌ CCC(CC)NC=Cc1ccco1	-121.4	-84.0
C=CC(CC)NC=Cc1ccco1 + hydrogen chloride (Cl) ⇌ CCC(NC=Cc1ccco1)C(C)Cl	-69.1	-21.1
C=CC(CC)NC=Cc1ccco1 + bromine (BrBr) ⇌ CCC(NC=Cc1ccco1)C(Br)CBr	-112.8	-63.1
C=CC(CC)NC=Cc1ccco1 + chlorine (ClCl) ⇌ C=CC(CC)NC=Cc1cc(Cl)co1 + hydrogen chloride (Cl)	-112.9	-109.4
C=CC(CC)NC=Cc1ccco1 + methane (C) ⇌ propene (C=CC) + CCCNC=Cc1ccco1	26.0	16.3